## Calculated bond lengths and angles (gas phase, atoms numbered as in the SMILES, hydrogens last)

### C=CC[C@@H](C)C#N

bond	length (Å)
C1=C2	1.332
C2-C3	1.496
C3-C4	1.537
C4-C5	1.527
C4-C6	1.468
C6#N7	1.156
C1-H8	1.082
C1-H9	1.080
C2-H10	1.085
C3-H11	1.093
C3-H12	1.091
C4-H13	1.092
C5-H14	1.089
C5-H15	1.088
C5-H16	1.088

angle	value (degrees)
C1-C2-C3	123.9
C2-C3-C4	113.0
C3-C4-C5	111.8
C3-C4-C6	110.1
C5-C4-C6	110.1
C4-C6-N7	178.6

### C/N=C(/Cc1ccc(N)cc1)c1ccco1

bond	length (Å)
C1-N2	1.450
N2=C3	1.278
C3-C4	1.512
C4-C5	1.510
C5:C6	1.392
C6:C7	1.390
C7:C8	1.394
C8-N9	1.400
C8:C10	1.397
C10:C11	1.387
C3-C12	1.468
C12:C13	1.368
C13:C14	1.426
C14:C15	1.355
C15:O16	1.352
C11:C5	1.395
O16:C12	1.371
C1-H17	1.093
C1-H18	1.093
C1-H19	1.086
C4-H20	1.088
C4-H21	1.089
C6-H22	1.082
C7-H23	1.083
N9-H24	1.007
N9-H25	1.007
C10-H26	1.083
C11-H27	1.083
C13-H28	1.073
C14-H29	1.075
C15-H30	1.074

angle	value (degrees)
C1-N2-C3	120.4
N2-C3-C4	117.5
N2-C3-C12	126.5
C4-C3-C12	115.9
C3-C4-C5	110.8
C4-C5-C6	122.0
C4-C5-C11	120.0
C6-C5-C11	118.0
C5-C6-C7	121.2
C6-C7-C8	120.4
C7-C8-N9	120.7
C7-C8-C10	118.6
N9-C8-C10	120.6
C8-C10-C11	120.5

### CN(c1sccc1CN)c1n[nH]c2ccccc12

bond	length (Å)
C1-N2	1.457
N2-C3	1.407
C3:S4	1.730
S4:C5	1.714
C5:C6	1.364
C6:C7	1.426
C7-C8	1.499
C8-N9	1.465
N2-C10	1.385
C10:N11	1.319
N11:N12	1.366
N12:C13	1.355
C13:C14	1.402
C14:C15	1.379
C15:C16	1.411
C16:C17	1.380
C17:C18	1.405
C7:C3	1.370
C18:C10	1.436
C18:C13	1.407
C1-H19	1.094
C1-H20	1.087
C1-H21	1.087
C5-H22	1.077
C6-H23	1.079
C8-H24	1.095
C8-H25	1.092
N9-H26	1.012
N9-H27	1.014
N12-H28	1.000
C14-H29	1.081
C15-H30	1.081
C16-H31	1.080
C17-H32	1.081

angle	value (degrees)
C1-N2-C3	116.9
C1-N2-C10	116.7
C3-N2-C10	117.0
N2-C3-S4	119.0
N2-C3-C7	129.1
S4-C3-C7	111.9
C3-S4-C5	91.5
S4-C5-C6	111.9
C5-C6-C7	113.1
C6-C7-C8	123.5
C6-C7-C3	111.7
C8-C7-C3	124.8
C7-C8-N9	110.1
N2-C10-N11	121.1

### CC(=O)NC=C=Cc1ccccc1

bond	length (Å)
C1-C2	1.507
C2=O3	1.215
C2-N4	1.370
N4-C5	1.402
C5=C6	1.309
C6=C7	1.314
C7-C8	1.472
C8:C9	1.398
C9:C10	1.386
C10:C11	1.394
C11:C12	1.389
C12:C13	1.391
C13:C8	1.395
C1-H14	1.087
C1-H15	1.088
C1-H16	1.088
N4-H17	1.004
C5-H18	1.081
C7-H19	1.086
C9-H20	1.082
C10-H21	1.081
C11-H22	1.080
C12-H23	1.081
C13-H24	1.082

angle	value (degrees)
C1-C2-O3	122.6
C1-C2-N4	115.2
O3-C2-N4	122.2
C2-N4-C5	121.8
N4-C5-C6	123.6
C5-C6-C7	179.4
C6-C7-C8	125.1
C7-C8-C9	121.8
C7-C8-C13	119.3
C9-C8-C13	118.9
C8-C9-C10	120.4
C9-C10-C11	120.3
C10-C11-C12	119.6
C11-C12-C13	120.0